Bond dissociation enthalpy by substituent (calculated, gas phase, 298.15 K, ±0.5 kcal/mol)

substituent      molecule                    product                            bond dissociation enthalpy (kcal/mol)
trifluoromethyl  O=C(OCC(F)(F)F)C(O)C1CC1    O=C([CH]C1CC1)OCC(F)(F)F + [OH]    85.7
methylsulfonyl   CS(=O)(=O)COC(=O)C(O)C1CC1  CS(=O)(=O)COC(=O)[CH]C1CC1 + [OH]  86.1
hydroxy          O=C(OCO)C(O)C1CC1           O=C([CH]C1CC1)OCO + [OH]           86.1
formyl           O=CCOC(=O)C(O)C1CC1         O=CCOC(=O)[CH]C1CC1 + [OH]         86.3
carbamoyl        NC(=O)COC(=O)C(O)C1CC1      NC(=O)COC(=O)[CH]C1CC1 + [OH]      86.4
acetyl           CC(=O)COC(=O)C(O)C1CC1      CC(=O)COC(=O)[CH]C1CC1 + [OH]      86.7
cyclopropyl      O=C(OCC1CC1)C(O)C1CC1       O=C([CH]C1CC1)OCC1CC1 + [OH]       87.4
isopropyl        CC(C)COC(=O)C(O)C1CC1       CC(C)COC(=O)[CH]C1CC1 + [OH]       87.6